Relaxed molecules, calculated positions (Å). Atoms in no particular order

{"atoms": ["O", "C", "H", "H", "C", "O", "H", "O", "H", "C", "H", "C", "C", "H", "H", "H", "N", "C", "C", "H", "C", "H", "N", "H", "C", "H", "C", "C", "H", "C", "H"],
 "positions": [[-1.411, -5.313, -1.897], [2.101, 2.649, 1.856], [-0.203, 3.931, 2.325], [-1.762, -3.754, -0.126], [0.614, 0.091, 1.812], [-0.419, -4.541, -3.662], [-1.531, 0.947, 0.514], [1.748, 0.725, -0.173], [0.129, 0.064, -2.636], [-0.388, 2.917, 1.976], [-1.333, 2.922, 1.437], [-0.277, -0.77, -2.08], [-0.851, -3.077, -1.936], [0.06, -2.205, -3.66], [-0.708, 1.573, -0.92], [-1.682, -1.499, 0.917], [0.573, -0.624, 2.72], [-1.35, -2.91, -0.654], [-1.304, -1.645, -0.085], [-0.495, 2.28, 2.856], [0.624, 1.002, 0.638], [0.807, 3.042, 0.193], [-0.897, -4.413, -2.546], [1.662, -0.168, -0.521], [-0.77, -0.562, -0.788], [2.225, 3.701, 2.109], [-0.685, 0.797, -0.154], [-0.312, -2.029, -2.664], [2.946, 2.334, 1.252], [0.782, 2.456, 1.114], [2.105, 2.079, 2.786]]}

Bonds of each atom but hydrogen, with their lengths:
O1: N23 1.223
C2: H26 1.089, H29 1.085, C30 1.526, H31 1.091
C5: N17 1.156, C21 1.486
O6: N23 1.221
O8: C21 1.413, H24 0.962
C10: H3 1.088, H11 1.088, H20 1.092, C30 1.525
C12: H9 1.081, C25 1.398, C28 1.388
C13: C18 1.386, N23 1.469, C28 1.385
N17: C5 1.156
C18: H4 1.077, C13 1.386, C19 1.388
C19: H16 1.081, C18 1.388, C25 1.397
C21: C5 1.486, O8 1.413, C27 1.544, C30 1.538
N23: O1 1.223, O6 1.221, C13 1.469
C25: C12 1.398, C19 1.397, C27 1.502
C27: H7 1.088, H15 1.091, C21 1.544, C25 1.502
C28: C12 1.388, C13 1.385, H14 1.078
C30: C2 1.526, C10 1.525, C21 1.538, H22 1.092

Double bond: O6=N23
Triple bond: C5#N17
Aromatic bonds: C12:C25, C12:C28, C13:C18, C13:C28, C18:C19, C19:C25

SMILES: CC(C)[C@@](O)(C#N)Cc1ccc([N+](=O)[O-])cc1

Atoms in the order of the SMILES: C10, C30, C2, C21, O8, C5, N17, C27, C25, C19, C18, C13, N23, O6, O1, C28, C12


{"atoms": ["C", "H", "C", "C", "O", "C", "C", "C", "H", "H", "H", "N", "H", "H", "O", "H", "C", "H", "C", "C", "Cl", "C", "H", "H"],
 "positions": [[0.959, 0.927, -1.681], [0.494, -1.964, -1.081], [-2.606, -0.833, 0.934], [-1.414, -2.535, -0.305], [2.481, 1.843, -3.244], [2.18, 1.753, -2.083], [1.175, 0.889, 2.09], [-0.422, -0.35, 0.009], [-1.372, -3.54, -0.697], [-3.481, -0.528, 1.487], [-1.604, 1.047, 1.133], [1.375, 1.182, 0.683], [0.626, -0.035, 2.27], [2.152, 0.829, 2.563], [2.855, 2.369, -1.121], [0.086, 1.453, -2.076], [-0.371, -1.642, -0.517], [2.456, 2.102, -0.254], [0.692, 0.61, -0.23], [-2.525, -2.119, 0.416], [-3.83, -3.221, 0.675], [-1.548, 0.044, 0.732], [1.006, 0.002, -2.254], [0.638, 1.717, 2.554]]}

Bonds of each atom but hydrogen, with their lengths:
C1: C6 1.528, H16 1.093, C19 1.509, H23 1.089
C3: H10 1.079, C20 1.389, C22 1.389
C4: H9 1.080, C17 1.389, C20 1.388
O5: C6 1.203
C6: C1 1.528, O5 1.203, O15 1.327
C7: N12 1.451, H13 1.090, H14 1.087, H24 1.091
C8: C17 1.396, C19 1.490, C22 1.395
N12: C7 1.451, C19 1.276
O15: C6 1.327, H18 0.991
C17: H2 1.082, C4 1.389, C8 1.396
C19: C1 1.509, C8 1.490, N12 1.276
C20: C3 1.389, C4 1.388, Cl21 1.728
Cl21: C20 1.728
C22: C3 1.389, C8 1.395, H11 1.082

Double bonds: O5=C6, N12=C19
Aromatic bonds: C3:C20, C3:C22, C4:C17, C4:C20, C8:C17, C8:C22

SMILES: C/N=C(/CC(=O)O)c1ccc(Cl)cc1

Atoms in the order of the SMILES: C7, N12, C19, C1, C6, O5, O15, C8, C22, C3, C20, Cl21, C4, C17


{"atoms": ["H", "H", "H", "C", "H", "H", "C", "H", "H", "C", "C", "C", "H", "N", "O", "H", "C", "O", "C", "H", "O", "H", "C", "H", "C", "C", "C", "O", "C", "H"],
 "positions": [[-1.505, -0.37, 1.789], [-1.681, -1.225, -0.546], [1.617, -4.45, -3.286], [0.098, 0.306, 0.608], [-1.722, 4.438, 5.246], [2.311, -0.913, -5.594], [-1.308, 3.824, 4.454], [1.038, -1.516, 0.006], [0.593, -3.103, -1.505], [0.924, -1.237, -2.528], [1.393, -0.623, -3.686], [-2.126, 2.573, 4.378], [1.322, 0.452, -3.772], [-1.793, 1.615, 3.409], [0.402, -0.384, -1.583], [-2.4, 0.811, 3.439], [-0.795, 1.637, 2.45], [-3.061, 2.334, 5.106], [1.945, -1.394, -4.698], [-0.267, 3.583, 4.654], [-0.008, 2.547, 2.315], [0.814, 1.1, 0.441], [2.036, -2.778, -4.559], [-1.325, 4.35, 3.503], [0.19, -0.893, -0.289], [-0.79, 0.419, 1.593], [1.563, -3.377, -3.402], [-0.928, -1.727, -0.221], [0.996, -2.617, -2.379], [2.469, -3.377, -5.345]]}

Bonds of each atom but hydrogen, with their lengths:
C4: H22 1.082, C25 1.500, C26 1.331
C7: H5 1.084, C12 1.497, H20 1.087, H24 1.087
C10: C11 1.392, O15 1.376, C29 1.390
C11: C10 1.392, H13 1.081, C19 1.387
C12: C7 1.497, N14 1.403, O18 1.209
N14: C12 1.403, H16 1.008, C17 1.384
O15: C10 1.376, C25 1.407
C17: N14 1.384, O21 1.211, C26 1.489
O18: C12 1.209
C19: H6 1.081, C11 1.387, C23 1.394
O21: C17 1.211
C23: C19 1.394, C27 1.386, H30 1.079
C25: C4 1.500, H8 1.093, O15 1.407, O28 1.396
C26: H1 1.083, C4 1.331, C17 1.489
C27: H3 1.081, C23 1.386, C29 1.395
O28: H2 0.962, C25 1.396
C29: H9 1.078, C10 1.390, C27 1.395

Double bonds: C4=C26, C12=O18, C17=O21
Aromatic bonds: C10:C11, C10:C29, C11:C19, C19:C23, C23:C27, C27:C29

SMILES: CC(=O)NC(=O)/C=C/[C@@H](O)Oc1ccccc1

Atoms in the order of the SMILES: C7, C12, O18, N14, C17, O21, C26, C4, C25, O28, O15, C10, C29, C27, C23, C19, C11


{"atoms": ["C", "C", "H", "H", "H", "H", "H", "C", "H", "O", "H", "C", "C", "H", "C", "C", "H", "H", "H", "H", "C", "C", "O", "C", "H", "H", "C", "H", "C", "C", "H", "C"],
 "positions": [[2.389, -0.558, 0.564], [-2.381, -0.87, 1.278], [3.078, 0.03, 1.155], [1.284, -3.64, 0.142], [-0.137, -0.183, 0.441], [-2.046, -0.947, 3.32], [-0.853, 4.988, -2.163], [-0.36, 3.095, -3.06], [2.074, -0.155, -0.39], [-0.496, -0.201, -1.575], [-3.455, -0.81, 1.374], [-0.087, -2.173, -0.387], [-1.584, -0.958, 2.346], [2.943, -3.329, 2.076], [-1.137, 3.35, -0.804], [-1.067, 1.972, -0.608], [-0.085, 3.523, -4.013], [-1.371, 1.553, 0.338], [-1.479, 3.976, 0.007], [0.055, 1.069, -3.671], [-0.629, 1.164, -1.652], [-0.637, -0.787, -0.317], [-2.029, -0.836, -0.032], [1.04, -2.584, 0.206], [3.18, -1.718, 2.767], [-0.511, -1.052, 2.292], [2.463, -2.368, 2.269], [1.632, -2.56, 2.95], [-0.789, 3.918, -2.021], [-0.279, 1.723, -2.879], [-0.7, -2.876, -0.936], [1.975, -1.759, 0.986]]}

Bonds of each atom but hydrogen, with their lengths:
C1: H3 1.082, H9 1.082, C32 1.339
C2: H11 1.080, C13 1.336, O23 1.357
C8: H17 1.080, C29 1.393, C30 1.386
O10: C21 1.374, C22 1.395
C12: C22 1.493, C24 1.338, H31 1.082
C13: C2 1.336, H6 1.078, H26 1.078
C15: C16 1.394, H19 1.080, C29 1.387
C16: C15 1.394, H18 1.078, C21 1.391
C21: O10 1.374, C16 1.391, C30 1.393
C22: H5 1.091, O10 1.395, C12 1.493, O23 1.422
O23: C2 1.357, C22 1.422
C24: H4 1.086, C12 1.338, C32 1.471
C27: H14 1.091, H25 1.088, H28 1.091, C32 1.502
C29: H7 1.081, C8 1.393, C15 1.387
C30: C8 1.386, H20 1.080, C21 1.393
C32: C1 1.339, C24 1.471, C27 1.502

Double bonds: C1=C32, C2=C13, C12=C24
Aromatic bonds: C8:C29, C8:C30, C15:C16, C15:C29, C16:C21, C21:C30

SMILES: C=CO[C@@H](/C=C\C(=C)C)Oc1ccccc1

Atoms in the order of the SMILES: C13, C2, O23, C22, C12, C24, C32, C1, C27, O10, C21, C30, C8, C29, C15, C16


{"atoms": ["H", "C", "H", "C", "H", "H", "C", "O", "H", "C", "H", "C", "C", "N", "O", "C", "C", "H", "H", "C", "H", "C", "H", "C", "H", "H", "H", "H", "N", "O"],
 "positions": [[-0.667, 2.4, -3.386], [1.373, 0.352, -1.83], [0.5, 0.716, 3.003], [-1.124, -1.199, 4.038], [-0.372, -1.186, 4.828], [-1.73, -2.095, 4.164], [-0.677, -2.193, 1.762], [2.391, 1.012, -1.924], [-0.261, -2.954, -0.2], [0.931, -0.051, 1.055], [-1.843, 0.564, -2.716], [0.725, -1.079, 0.135], [0.174, 2.186, -2.733], [0.039, 3.194, -1.593], [-0.035, 2.776, -0.453], [-1.122, 0.252, -1.963], [-0.48, -1.167, 2.682], [-1.304, -3.034, 2.029], [1.549, 0.796, 0.787], [0.335, -0.096, 2.307], [-1.053, -0.83, -1.992], [-0.087, -2.148, 0.503], [2.425, -1.318, -1.161], [1.376, -1.036, -1.228], [-1.765, -0.331, 4.185], [1.116, 2.439, -3.204], [0.882, -1.74, -1.899], [-1.47, 0.558, -0.976], [0.165, 0.849, -2.286], [0.011, 4.363, -1.935]]}

Bonds of each atom but hydrogen, with their lengths:
C2: O8 1.217, C24 1.513, N29 1.384
C4: H5 1.091, H6 1.089, C17 1.501, H25 1.089
C7: C17 1.392, H18 1.082, C22 1.391
O8: C2 1.217
C10: C12 1.395, H19 1.082, C20 1.387
C12: C10 1.395, C22 1.392, C24 1.511
C13: H1 1.086, N14 1.528, H26 1.083, N29 1.410
N14: C13 1.528, O15 1.216, O30 1.218
O15: N14 1.216
C16: H11 1.088, H21 1.085, H28 1.090, N29 1.455
C17: C4 1.501, C7 1.392, C20 1.397
C20: H3 1.082, C10 1.387, C17 1.397
C22: C7 1.391, H9 1.084, C12 1.392
C24: C2 1.513, C12 1.511, H23 1.088, H27 1.091
N29: C2 1.384, C13 1.410, C16 1.455
O30: N14 1.218

Double bonds: C2=O8, N14=O30
Aromatic bonds: C7:C17, C7:C22, C10:C12, C10:C20, C12:C22, C17:C20

SMILES: Cc1ccc(CC(=O)N(C)C[N+](=O)[O-])cc1

Atoms in the order of the SMILES: C4, C17, C7, C22, C12, C24, C2, O8, N29, C16, C13, N14, O30, O15, C10, C20


{"atoms": ["C", "O", "C", "O", "C", "H", "C", "H", "H", "C", "C", "H", "H", "H", "C"],
 "positions": [[2.556, 0.951, -2.159], [-2.803, -0.664, 0.471], [1.579, 1.613, -1.357], [-0.616, -0.176, 0.77], [0.505, 1.017, -0.887], [1.752, 2.659, -1.131], [-1.681, -1.371, 2.483], [4.143, -0.045, -3.437], [-0.976, -2.196, 2.414], [3.404, 0.427, -2.839], [-1.811, -0.718, 1.143], [-2.651, -1.734, 2.8], [-1.52, 0.441, -1.013], [-1.286, -0.658, 3.203], [-0.592, 0.456, -0.461]]}

Bonds of each atom but hydrogen, with their lengths:
C1: C3 1.427, C10 1.207
O2: C11 1.199
C3: C1 1.427, C5 1.315, H6 1.084
O4: C11 1.364, C15 1.384
C5: C3 1.315, C15 1.304
C7: H9 1.087, C11 1.496, H12 1.083, H14 1.088
C10: C1 1.207, H8 1.061
C11: O2 1.199, O4 1.364, C7 1.496
C15: O4 1.384, C5 1.304, H13 1.080

Double bonds: O2=C11, C3=C5, C5=C15
Triple bond: C1#C10

SMILES: C#CC=C=COC(C)=O

Atoms in the order of the SMILES: C10, C1, C3, C5, C15, O4, C11, C7, O2


{"atoms": ["C", "H", "H", "O", "C", "H", "C", "C", "H", "H", "C", "H", "H", "O", "O", "H", "C", "C", "H", "H", "H", "C", "H"],
 "positions": [[0.198, 0.477, -0.442], [0.908, -0.586, -5.894], [-0.396, 1.747, 1.845], [1.279, -1.697, -3.612], [0.331, 0.014, 0.925], [-1.917, -0.828, 2.371], [0.587, 0.07, -5.095], [0.551, -0.283, -1.48], [0.957, -1.281, -1.409], [-0.197, 1.469, -0.619], [0.1, 0.267, 3.41], [0.609, 1.01, 4.03], [0.731, -0.985, 1.072], [-1.964, -1.026, 3.31], [0.405, 0.205, -2.759], [0.677, -0.657, 3.452], [0.811, -0.605, -3.779], [-1.285, 0.01, 3.996], [-0.468, 0.314, -5.206], [-1.87, 0.935, 3.98], [-1.201, -0.317, 5.03], [0.005, 0.749, 1.998], [1.147, 1.002, -5.125]]}

Bonds of each atom but hydrogen, with their lengths:
C1: C5 1.449, C8 1.334, H10 1.082
O4: C17 1.200
C5: C1 1.449, H13 1.086, C22 1.341
C7: H2 1.082, C17 1.496, H19 1.089, H23 1.088
C8: C1 1.334, H9 1.080, O15 1.377
C11: H12 1.093, H16 1.090, C18 1.526, C22 1.495
O14: H6 0.961, C18 1.416
O15: C8 1.377, C17 1.364
C17: O4 1.200, C7 1.496, O15 1.364
C18: C11 1.526, O14 1.416, H20 1.095, H21 1.088
C22: H3 1.086, C5 1.341, C11 1.495

Double bonds: C1=C8, O4=C17, C5=C22

SMILES: CC(=O)O/C=C/C=C/CCO

Atoms in the order of the SMILES: C7, C17, O4, O15, C8, C1, C5, C22, C11, C18, O14